## Calculated effects of one substituent (gas phase, 298.15 K, from a machine-learned potential, ±2 kJ/mol)

### Bond dissociation enthalpy

substituent: molecule; product; bond dissociation enthalpy (kJ/mol)
tert-butyl: CC(CCC(N)=O)C(C)(C)C; [CH2]C(C)C(C)(C)C + [CH2]C(N)=O; 357.5
mercapto: CC(S)CCC(N)=O; [CH2]C(C)S + [CH2]C(N)=O; 362.3
cyclopropyl: CC(CCC(N)=O)C1CC1; [CH2]C(C)C1CC1 + [CH2]C(N)=O; 363.9
azidocarbonyl: CC(CCC(N)=O)C(=O)N=[N+]=[N-]; [CH2]C(C)C(=O)N=[N+]=[N-] + [CH2]C(N)=O; 370.1
acetyl: CC(=O)C(C)CCC(N)=O; [CH2]C(C)C(C)=O + [CH2]C(N)=O; 372.7

substituent: molecule; product; bond dissociation enthalpy (kJ/mol)
dimethylamino: CC(=O)c1ccnc(N(C)C)c1; CC(=O)c1[c]c(N(C)C)ncc1 + [H]; 463.4
isopropyl: CC(=O)c1ccnc(C(C)C)c1; CC(=O)c1[c]c(C(C)C)ncc1 + [H]; 468.6
aminomethyl: CC(=O)c1ccnc(CN)c1; CC(=O)c1[c]c(CN)ncc1 + [H]; 470.0
mercapto: CC(=O)c1ccnc(S)c1; CC(=O)c1[c]c(S)ncc1 + [H]; 471.5
bromo: CC(=O)c1ccnc(Br)c1; CC(=O)c1[c]c(Br)ncc1 + [H]; 474.7

### Deprotonation enthalpy

substituent: molecule; product; deprotonation enthalpy (kJ/mol)
methoxycarbonyl: COC(=O)C(N)C(=O)OCOC(C)=O; COC(=O)[C-](N)C(=O)OCOC(C)=O; 1438.3
phenyl: CC(=O)OCOC(=O)C(N)c1ccccc1; CC(=O)OCOC(=O)[C-](N)c1ccccc1; 1455.9
methylthio: CSC(N)C(=O)OCOC(C)=O; CS[C-](N)C(=O)OCOC(C)=O; 1495.0
hydroxymethyl: CC(=O)OCOC(=O)C(N)CO; CC(=O)OCOC(=O)[C-](N)CO; 1496.3
cyclopropyl: CC(=O)OCOC(=O)C(N)C1CC1; CC(=O)OCOC(=O)[C-](N)C1CC1; 1512.2